Bonds broken and formed, calculated (gas phase, 298.15 K, bond dissociation enthalpies in kJ/mol, ±2 kJ/mol):

CC(=O)NCC=CCCl + Cl (hydrogen chloride) -> CC(=O)NC(Cl)C=CCCl + [H][H] (hydrogen): ΔH 59 kJ/mol
  broken: C-H in CC(=O)NCC=CCCl 331, Cl-H in Cl (hydrogen chloride) 431
  formed: C-Cl in CC(=O)NC(Cl)C=CCCl 268, H-H in [H][H] (hydrogen) 435

NC(=O)c1cnc(C=O)cn1 + F (hydrogen fluoride) -> NC(=O)c1cnc(F)cn1 + C=O (formaldehyde): ΔH 67 kJ/mol
  broken: C-C in NC(=O)c1cnc(C=O)cn1 389, F-H in F (hydrogen fluoride) 570
  formed: C-F in NC(=O)c1cnc(F)cn1 524, C-H in C=O (formaldehyde) 368